One bond to hydrogen stretched or pressed: calculated positions (Å) and forces (meV/Å, ±9); atoms in the order of the SMILES, hydrogens last

molecule	bond	relaxed length (Å)	length (Å)	force on H, away from its neighbour (meV/Å)	energy above the relaxed shape (meV)
C[Si](C)(C)/C=C\C=C/c1ccc(C#N)cc1	C1–H19	1.091	1.419	-4464	990
C[C@@H]1C=C[C@@H](c2ccc(N)cc2)C=C1	C1–H15	1.090	1.417	-4448	985
C[S@](=O)/C=C/c1cccc(-c2ccncc2)c1	C12–H26	1.083	1.298	-4189	557
C[S@](=O)[C@H](O)CC(C)(C)C	C8–H20	1.092	1.201	-2617	160

C[Si](C)(C)/C=C\C=C/c1ccc(C#N)cc1:

C1: at (1.777, 4.040, 1.832); force (-1082, -391, 3472)
Si2: at (0.647, 3.064, 0.712); force (-185, -99, 240)
C3: at (-1.106, 3.681, 0.923); force (5, 10, -29)
C4: at (1.194, 3.281, -1.063); force (36, 35, 20)
C5: at (0.784, 1.272, 1.240); force (21, -4, -11)
C6: at (0.208, 0.186, 0.683); force (0, -1, -17)
C7: at (-0.696, 0.231, -0.454); force (19, -7, 28)
C8: at (-1.203, -0.823, -1.122); force (-17, 6, -20)
C9: at (-0.880, -2.241, -0.919); force (-12, -10, 12)
C10: at (-1.901, -3.194, -1.024); force (26, 7, -2)
C11: at (-1.644, -4.542, -0.839); force (-27, -2, 11)
C12: at (-0.344, -4.965, -0.560); force (44, -3, -6)
C13: at (-0.068, -6.359, -0.370); force (1, -33, 5)
N14: at (0.154, -7.486, -0.214); force (-8, 45, -8)
C15: at (0.693, -4.032, -0.484); force (-16, -6, 7)
C16: at (0.423, -2.685, -0.665); force (4, -25, -5)
H17: at (2.808, 3.694, 1.749); force (-10, -30, 294)
H18: at (1.760, 5.101, 1.581); force (-68, 44, 278)
H19: at (1.384, 3.911, 3.189); force (1259, 417, -4262)
H20: at (-1.171, 4.739, 0.664); force (-2, -7, 1)
H21: at (-1.431, 3.569, 1.958); force (13, -3, 9)
H22: at (-1.815, 3.141, 0.295); force (6, 3, -8)
H23: at (1.117, 4.328, -1.360); force (2, 15, -15)
H24: at (2.232, 2.973, -1.186); force (23, -9, -13)
H25: at (0.590, 2.691, -1.754); force (-6, 1, 32)
H26: at (1.411, 1.071, 2.106); force (-5, 17, 0)
H27: at (0.393, -0.791, 1.115); force (-6, 3, -3)
H28: at (-1.036, 1.213, -0.762); force (-10, 11, -5)
H29: at (-1.951, -0.625, -1.881); force (4, 1, 2)
H30: at (-2.908, -2.866, -1.241); force (-18, 2, -5)
H31: at (-2.441, -5.269, -0.908); force (4, 2, -3)
H32: at (1.701, -4.369, -0.293); force (-5, 2, -2)
H33: at (1.233, -1.971, -0.637); force (12, 12, 2)

C[C@@H]1C=C[C@@H](c2ccc(N)cc2)C=C1:

C1: at (2.417, 0.825, 3.608); force (2075, -2566, 1206)
C2: at (2.080, 0.547, 2.140); force (217, -298, 93)
C3: at (1.236, 1.648, 1.573); force (-16, 101, 85)
C4: at (0.028, 1.467, 1.038); force (0, -17, 11)
C5: at (-0.635, 0.127, 0.890); force (8, 10, 30)
C6: at (-0.978, -0.150, -0.562); force (22, 8, -14)
C7: at (0.031, -0.232, -1.521); force (-43, 0, -31)
C8: at (-0.263, -0.484, -2.852); force (29, 5, 35)
C9: at (-1.586, -0.666, -3.264); force (-12, -7, -20)
N10: at (-1.888, -0.860, -4.617); force (-43, -4, 29)
C11: at (-2.599, -0.584, -2.311); force (-3, 4, -14)
C12: at (-2.292, -0.328, -0.980); force (-17, -9, 3)
C13: at (0.214, -0.976, 1.458); force (-28, -36, -13)
C14: at (1.422, -0.790, 1.990); force (-17, -21, -3)
H15: at (3.254, -0.190, 4.134); force (-2628, 3203, -1618)
H16: at (2.932, 1.781, 3.714); force (210, -193, 105)
H17: at (1.504, 0.859, 4.202); force (148, -235, 129)
H18: at (3.030, 0.525, 1.591); force (-1, 11, -4)
H19: at (1.647, 2.650, 1.627); force (-9, -14, -4)
H20: at (-0.523, 2.319, 0.655); force (17, -11, -5)
H21: at (-1.585, 0.149, 1.437); force (0, 0, -3)
H22: at (1.061, -0.095, -1.217); force (29, -1, 4)
H23: at (0.535, -0.538, -3.582); force (-4, 0, -3)
H24: at (-1.142, -1.279, -5.146); force (22, -10, -13)
H25: at (-2.756, -1.347, -4.775); force (20, 15, 1)
H26: at (-3.630, -0.715, -2.614); force (4, 0, 3)
H27: at (-3.095, -0.270, -0.255); force (-5, 1, 3)
H28: at (-0.196, -1.978, 1.393); force (16, 35, 1)
H29: at (1.973, -1.646, 2.365); force (8, 25, 5)

C[S@](=O)/C=C/c1cccc(-c2ccncc2)c1:

C1: at (0.086, -0.870, -5.077); force (-6, 25, -34)
S2: at (0.607, 0.779, -4.580); force (-30, -19, 8)
O3: at (2.068, 0.850, -4.799); force (23, 6, -5)
C4: at (0.343, 0.535, -2.842); force (34, 12, -6)
C5: at (1.391, 0.625, -2.019); force (-34, -12, 20)
C6: at (1.373, 0.498, -0.558); force (37, 4, -6)
C7: at (2.585, 0.587, 0.131); force (-32, -12, 10)
C8: at (2.623, 0.454, 1.514); force (-26, 2, -27)
C9: at (1.453, 0.229, 2.225); force (-32, -3, -15)
C10: at (0.227, 0.142, 1.556); force (29, -24, -10)
C11: at (-1.024, -0.100, 2.304); force (62, 181, -222)
C12: at (-2.220, 0.519, 1.944); force (-128, 2428, -2860)
C13: at (-3.371, 0.254, 2.674); force (-157, 164, -146)
N14: at (-3.414, -0.571, 3.723); force (88, -12, -3)
C15: at (-2.265, -1.158, 4.067); force (-30, -17, 11)
C16: at (-1.063, -0.959, 3.402); force (-50, 4, 21)
C17: at (0.201, 0.278, 0.170); force (17, -4, -2)
H18: at (-0.957, -1.018, -4.799); force (-4, -6, 5)
H19: at (0.196, -0.922, -6.158); force (-6, 4, 14)
H20: at (0.732, -1.594, -4.589); force (15, -13, 11)
H21: at (-0.685, 0.385, -2.538); force (-12, -7, 10)
H22: at (2.356, 0.800, -2.485); force (10, 4, -1)
H23: at (3.497, 0.758, -0.425); force (11, 7, -2)
H24: at (3.564, 0.532, 2.037); force (31, 1, 18)
H25: at (1.482, 0.142, 3.302); force (1, 4, 13)
H26: at (-2.262, 1.359, 0.955); force (141, -2702, 3198)
H27: at (-4.305, 0.733, 2.407); force (33, -15, 8)
H28: at (-2.310, -1.829, 4.915); force (-2, 5, 2)
H29: at (-0.176, -1.485, 3.723); force (15, -2, -9)
H30: at (-0.745, 0.188, -0.346); force (2, -3, 2)

C[S@](=O)[C@H](O)CC(C)(C)C:

C1: at (-2.892, -1.484, 0.554); force (-10, -10, 12)
S2: at (-1.403, -2.482, 0.485); force (7, 9, -14)
O3: at (-1.318, -3.165, 1.812); force (4, -7, 10)
C4: at (-0.165, -1.131, 0.693); force (-14, -14, -13)
O5: at (-0.296, -0.665, 2.000); force (11, 42, -2)
C6: at (-0.325, -0.028, -0.329); force (6, 7, 14)
C7: at (0.900, 0.875, -0.560); force (-60, -71, -109)
C8: at (2.089, 0.060, -1.064); force (-576, -1188, -1891)
C9: at (1.289, 1.617, 0.717); force (30, -20, 7)
C10: at (0.511, 1.892, -1.631); force (-3, 31, 15)
H11: at (-3.006, -0.923, -0.370); force (-2, 5, -13)
H12: at (-3.713, -2.187, 0.667); force (1, 2, 2)
H13: at (-2.831, -0.826, 1.418); force (3, 3, -2)
H14: at (0.775, -1.675, 0.556); force (10, -5, -4)
H15: at (-0.459, -1.457, 2.541); force (-10, -24, 15)
H16: at (-0.589, -0.486, -1.289); force (8, 1, -3)
H17: at (-1.168, 0.595, -0.020); force (-10, 5, 3)
H18: at (2.453, -0.640, -0.312); force (-31, -63, -75)
H19: at (2.915, 0.726, -1.315); force (-5, -36, -97)
H20: at (1.803, -0.561, -2.052); force (636, 1344, 2154)
H21: at (2.118, 2.295, 0.513); force (4, 6, 1)
H22: at (1.590, 0.929, 1.505); force (0, 0, -1)
H23: at (0.452, 2.205, 1.093); force (0, -6, -5)
H24: at (-0.335, 2.498, -1.302); force (-1, 1, 0)
H25: at (0.234, 1.397, -2.563); force (3, -12, -5)
H26: at (1.344, 2.564, -1.840); force (0, 0, -1)